Computed bonds broken and formed (isolated molecules, 298.15 K, bond dissociation enthalpies in kcal/mol, machine-learned potential, ±0.5 kcal/mol):

O=S(=O)(O)OCBr + hydrogen sulfide, S → SCBr + O=S(=O)(O)O
Broken: C-O in O=S(=O)(O)OCBr 84.2, S-H in hydrogen sulfide, S 90.9
Formed: C-S in SCBr 72.3, O-H in O=S(=O)(O)O 109.7
ΔH = 175.1 - 182.0 = -6.9 kcal/mol

O=S(=O)(O)OCC1CC1 + bromine, BrBr → bromocyclopropane, BrC1CC1 + O=S(=O)(O)OCBr
Broken: C-C in O=S(=O)(O)OCC1CC1 101.7, Br-Br in bromine, BrBr 46.0
Formed: C-Br in bromocyclopropane, BrC1CC1 77.5, C-Br in O=S(=O)(O)OCBr 66.9
ΔH = 147.7 - 144.4 = 3.3 kcal/mol

O=S(=O)(O)OCC1CO1 + hydrogen peroxide, OO → O=S(=O)(O)OCO + hydroxyoxirane, OC1CO1
Broken: C-C in O=S(=O)(O)OCC1CO1 101.1, O-O in hydrogen peroxide, OO 50.1
Formed: C-O in O=S(=O)(O)OCO 102.6, C-O in hydroxyoxirane, OC1CO1 105.5
ΔH = 151.2 - 208.1 = -56.9 kcal/mol

O=S(=O)(O)OCCO + bromine, BrBr → OCBr + O=S(=O)(O)OCBr
Broken: C-C in O=S(=O)(O)OCCO 93.3, Br-Br in bromine, BrBr 46.0
Formed: C-Br in OCBr 68.7, C-Br in O=S(=O)(O)OCBr 66.9
ΔH = 139.3 - 135.6 = 3.7 kcal/mol